**Vibrations, calculated (gas phase, harmonic)**

C/N=C(\COc1ccccc1)c1ccco1, C13H13NO2:

Frequencies (harmonic, cm-1): 26, 34, 47, 69, 145, 157, 165, 199, 241, 280, 305, 324, 398, 420, 438, 467, 515, 559, 567, 608, 623, 671, 704, 752, 765, 798, 813, 836, 843, 888, 896, 899, 904, 970, 979, 997, 1014, 1023, 1042, 1053, 1060, 1099, 1107, 1107, 1135, 1165, 1170, 1193, 1198, 1256, 1261, 1292, 1317, 1348, 1361, 1407, 1420, 1437, 1483, 1491, 1507, 1519, 1527, 1534, 1622, 1638, 1651, 1687, 3025, 3068, 3094, 3118, 3123, 3183, 3190, 3203, 3211, 3221, 3262, 3280, 3292
Zero-point energy: 614 kJ/mol
Entropy at 298.15 K (vibrations below 60 cm^-1 counted as 60): 493.1 J/(mol K)
Rotational constants (GHz): 0.866, 0.375, 0.305

C/N=C(\CP(C)C)C(F)(F)F, C6H11F3NP:

Frequencies (harmonic, cm-1): 30, 42, 69, 94, 131, 175, 188, 206, 229, 235, 259, 279, 332, 347, 396, 418, 516, 581, 609, 684, 706, 727, 760, 783, 819, 837, 899, 938, 968, 995, 1097, 1125, 1156, 1166, 1182, 1231, 1254, 1320, 1336, 1386, 1440, 1461, 1467, 1470, 1477, 1481, 1488, 1513, 1732, 3025, 3031, 3034, 3042, 3098, 3112, 3114, 3118, 3127, 3128, 3137
Zero-point energy: 443 kJ/mol
Entropy at 298.15 K (vibrations below 60 cm^-1 counted as 60): 478.3 J/(mol K)
Rotational constants (GHz): 1.317, 0.647, 0.527

C/N=C(/CP(C)C)C(N)=O, C6H13N2OP:

Frequencies (harmonic, cm-1): 38, 54, 74, 109, 118, 178, 192, 202, 217, 243, 275, 283, 298, 333, 363, 468, 518, 624, 671, 709, 725, 733, 745, 800, 811, 842, 903, 934, 970, 1029, 1105, 1110, 1127, 1185, 1202, 1248, 1319, 1334, 1379, 1445, 1450, 1463, 1468, 1476, 1478, 1486, 1511, 1630, 1711, 1752, 3028, 3031, 3035, 3040, 3106, 3114, 3118, 3120, 3122, 3130, 3137, 3537, 3697
Zero-point energy: 500 kJ/mol
Entropy at 298.15 K (vibrations below 60 cm^-1 counted as 60): 472.8 J/(mol K)
Rotational constants (GHz): 1.816, 0.713, 0.587